**Bond dissociation enthalpy by substituent, computed (isolated molecules, 298.15 K, ±2 kJ/mol)**

substituent,molecule,product,bond dissociation enthalpy (kJ/mol)
amino,CN(CC=O)C(=O)CN,C[N]C(=O)CN + [CH2]C=O,344.1
fluoro,CN(CC=O)C(=O)CF,C[N]C(=O)CF + [CH2]C=O,346.1
cyano,CN(CC=O)C(=O)CC#N,C[N]C(=O)CC#N + [CH2]C=O,347.4
carboxy,CN(CC=O)C(=O)CC(=O)O,C[N]C(=O)CC(=O)O + [CH2]C=O,349.0
mercapto,CN(CC=O)C(=O)CS,C[N]C(=O)CS + [CH2]C=O,343.6
methoxycarbonyl,COC(=O)CC(=O)N(C)CC=O,C[N]C(=O)CC(=O)OC + [CH2]C=O,348.7
methoxy,COCC(=O)N(C)CC=O,C[N]C(=O)COC + [CH2]C=O,347.7
acetamido,CC(=O)NCC(=O)N(C)CC=O,C[N]C(=O)CNC(C)=O + [CH2]C=O,350.2
tert-butyl,CN(CC=O)C(=O)CC(C)(C)C,C[N]C(=O)CC(C)(C)C + [CH2]C=O,344.0
methylsulfonyl,CN(CC=O)C(=O)CS(C)(=O)=O,C[N]C(=O)CS(C)(=O)=O + [CH2]C=O,348.4
methylthio,CSCC(=O)N(C)CC=O,C[N]C(=O)CSC + [CH2]C=O,345.3
bromo,CN(CC=O)C(=O)CBr,C[N]C(=O)CBr + [CH2]C=O,344.3
formyl,CN(CC=O)C(=O)CC=O,C[N]C(=O)CC=O + [CH2]C=O,348.6
trifluoromethyl,CN(CC=O)C(=O)CC(F)(F)F,C[N]C(=O)CC(F)(F)F + [CH2]C=O,343.4
vinyl,C=CCC(=O)N(C)CC=O,C=CCC(=O)[N]C + [CH2]C=O,346.7
acetyl,CC(=O)CC(=O)N(C)CC=O,C[N]C(=O)CC(C)=O + [CH2]C=O,353.9
nitro,CN(CC=O)C(=O)C[N+](=O)[O-],C[N]C(=O)C[N+](=O)[O-] + [CH2]C=O,344.4
carbamoyl,CN(CC=O)C(=O)CC(N)=O,C[N]C(=O)CC(N)=O + [CH2]C=O,349.4
ethynyl,C#CCC(=O)N(C)CC=O,C#CCC(=O)[N]C + [CH2]C=O,345.4
chloro,CN(CC=O)C(=O)CCl,C[N]C(=O)CCl + [CH2]C=O,344.7
hydroxy,CN(CC=O)C(=O)CO,C[N]C(=O)CO + [CH2]C=O,350.1
H,CC(=O)N(C)CC=O,C[N]C(C)=O + [CH2]C=O,344.5
ethyl,CCCC(=O)N(C)CC=O,CCCC(=O)[N]C + [CH2]C=O,344.8
isopropyl,CC(C)CC(=O)N(C)CC=O,C[N]C(=O)CC(C)C + [CH2]C=O,345.0
phenyl,CN(CC=O)C(=O)Cc1ccccc1,C[N]C(=O)Cc1ccccc1 + [CH2]C=O,344.8
propynyl,CC#CCC(=O)N(C)CC=O,CC#CCC(=O)[N]C + [CH2]C=O,345.2
benzyl,CN(CC=O)C(=O)CCc1ccccc1,C[N]C(=O)CCc1ccccc1 + [CH2]C=O,343.0
cyclopropyl,CN(CC=O)C(=O)CC1CC1,C[N]C(=O)CC1CC1 + [CH2]C=O,342.5
aminomethyl,CN(CC=O)C(=O)CCN,C[N]C(=O)CCN + [CH2]C=O,347.6
methyl,CCC(=O)N(C)CC=O,CCC(=O)[N]C + [CH2]C=O,344.6
acetoxy,CC(=O)OCC(=O)N(C)CC=O,C[N]C(=O)COC(C)=O + [CH2]C=O,336.9
hydroxymethyl,CN(CC=O)C(=O)CCO,C[N]C(=O)CCO + [CH2]C=O,349.0
dimethylamino,CN(C)CC(=O)N(C)CC=O,C[N]C(=O)CN(C)C + [CH2]C=O,350.5